Calculated reaction enthalpies from bond strengths (gas phase, 298.15 K, bond dissociation enthalpies in kJ/mol, ±2 kJ/mol)

CC(=O)Nc1ccsn1 + hydrogen sulfide (S) -> methanethiol (CS) + O=CNc1ccsn1
Broken: C-C in CC(=O)Nc1ccsn1 373, S-H in hydrogen sulfide (S) 380
Formed: C-S in methanethiol (CS) 311, C-H in O=CNc1ccsn1 397
ΔH = 753 - 708 = 45 kJ/mol